Computed conformers (gas phase, atoms numbered as in the SMILES, hydrogens last, from a machine-learned potential, ±0.1 kcal/mol)

**C=CC[C@@H](C(=O)O)c1ccco1**

conformer	shape	relative energy (kcal/mol)
1	C1-C2-C3-C4 -119°; C2-C3-C4-C5 177°; C3-C4-C5-O6 10°; C4-C5-O7-H19 -179°; C3-C4-C8-C9 120°	0.00
2	C1-C2-C3-C4 116°; C2-C3-C4-C5 65°; C3-C4-C5-O6 17°; C4-C5-O7-H19 -178°; C3-C4-C8-C9 122°	0.07
3	C1-C2-C3-C4 115°; C2-C3-C4-C5 174°; C3-C4-C5-O6 5°; C4-C5-O7-H19 -179°; C3-C4-C8-C9 118°	0.17
4	C1-C2-C3-C4 120°; C2-C3-C4-C5 -57°; C3-C4-C5-O6 112°; C4-C5-O7-H19 177°; C3-C4-C8-C9 -108°	0.25
5	C1-C2-C3-C4 -108°; C2-C3-C4-C5 69°; C3-C4-C5-O6 34°; C4-C5-O7-H19 -177°; C3-C4-C8-C9 132°	0.38

**CC(C)[C@@H](O)[C@H](O)C[Si](C)(C)C**

conformer	shape	relative energy (kcal/mol)
1	C1-C2-C4-O5 61°; C2-C4-O5-H21 -71°; C2-C4-C6-O7 179°; C4-C6-O7-H23 47°; C4-C6-C8-Si9 170°; hydrogen bond O7-H···O5 2.17 Å	0.00
2	C1-C2-C4-O5 60°; C2-C4-O5-H21 73°; C2-C4-C6-O7 -58°; C4-C6-O7-H23 -160°; C4-C6-C8-Si9 -60°	1.21
3	C1-C2-C4-O5 63°; C2-C4-O5-H21 -73°; C2-C4-C6-O7 179°; C4-C6-O7-H23 49°; C4-C6-C8-Si9 58°; hydrogen bond O7-H···O5 2.19 Å	1.65
4	C1-C2-C4-O5 58°; C2-C4-O5-H21 171°; C2-C4-C6-O7 -180°; C4-C6-O7-H23 173°; C4-C6-C8-Si9 -179°; hydrogen bond O5-H···O7 2.15 Å	1.66
5	C1-C2-C4-O5 60°; C2-C4-O5-H21 -49°; C2-C4-C6-O7 -54°; C4-C6-O7-H23 -59°; C4-C6-C8-Si9 -62°	1.86

**CC(=O)N/C=C/[C@@H]1C[C@H]1Br**

conformer	shape	relative energy (kcal/mol)
1	C1-C2-N4-C5 -179°; C2-N4-C5-C6 -178°; C5-C6-C7-C8 -22°	0.00
2	C1-C2-N4-C5 180°; C2-N4-C5-C6 177°; C5-C6-C7-C8 98°	0.76
3	C1-C2-N4-C5 0°; C2-N4-C5-C6 -179°; C5-C6-C7-C8 -25°	1.65
4	C1-C2-N4-C5 0°; C2-N4-C5-C6 180°; C5-C6-C7-C8 105°	2.15
5	C1-C2-N4-C5 179°; C2-N4-C5-C6 1°; C5-C6-C7-C8 -24°	2.20

**CC(=O)N/C=C\[C@@H]1C[C@@H]1Br**

conformer	shape	relative energy (kcal/mol)
1	C1-C2-N4-C5 178°; C2-N4-C5-C6 -179°; C5-C6-C7-C8 -64°	0.00
2	C1-C2-N4-C5 2°; C2-N4-C5-C6 177°; C5-C6-C7-C8 -60°	1.04
3	C1-C2-N4-C5 1°; C2-N4-C5-C6 180°; C5-C6-C7-C8 -66°	1.06
4	C1-C2-N4-C5 -169°; C2-N4-C5-C6 -171°; C5-C6-C7-C8 16°	2.63
5	C1-C2-N4-C5 6°; C2-N4-C5-C6 -164°; C5-C6-C7-C8 13°	4.54

**CC(=O)N/C=C\[C@@H]1C[C@H]1Br**

conformer	shape	relative energy (kcal/mol)
1	C1-C2-N4-C5 -178°; C2-N4-C5-C6 -178°; C5-C6-C7-C8 132°	0.00
2	C1-C2-N4-C5 -179°; C2-N4-C5-C6 179°; C5-C6-C7-C8 -55°	1.35
3	C1-C2-N4-C5 -1°; C2-N4-C5-C6 -180°; C5-C6-C7-C8 134°	2.41
4	C1-C2-N4-C5 1°; C2-N4-C5-C6 179°; C5-C6-C7-C8 -57°	2.74
5	C1-C2-N4-C5 179°; C2-N4-C5-C6 -179°; C5-C6-C7-C8 34°	4.72

**C#CN1CCC[C@@](F)(SC)[C@@H]1N[C@@H]1NC[C@@]2(O)SCC[C@H]12**

conformer	shape	relative energy (kcal/mol)
1	C6-C7-S9-C10 -42°; C7-C11-N12-C13 168°; C11-N12-C13-N14 -78°; C15-C16-O17-H38 -65°; hydrogen bond O17-H···N12 2.00 Å	0.00
2	C6-C7-S9-C10 172°; C7-C11-N12-C13 178°; C11-N12-C13-N14 -70°; C15-C16-O17-H38 -70°; hydrogen bond O17-H···N12 1.96 Å	1.28
3	C6-C7-S9-C10 -170°; C7-C11-N12-C13 171°; C11-N12-C13-N14 -56°; C15-C16-O17-H38 133°; hydrogen bond N12-H···O17 2.17 Å	1.48
4	C6-C7-S9-C10 -161°; C7-C11-N12-C13 165°; C11-N12-C13-N14 69°; C15-C16-O17-H38 -33°; hydrogen bond O17-H···N3 2.01 Å	3.19